Electron affinities of radicals, calculated (isolated molecules, 298.15 K, from a machine-learned potential, ±0.5 kcal/mol)

| radical | anion | electron affinity (kcal/mol) |
| --- | --- | --- |
| [C]#CCC=CC=NC#CC | [C-]#CCC=CC=NC#CC | 74.5 |
| [C]#CCC=CC=N | [C-]#CCC=CC=N | 74.5 |
| [C]#CC=CC=NCCl | [C-]#CC=CC=NCCl | 84.9 |